Enthalpies of isomers, computed (gas phase, 298.15 K):

C5H6F5NO2 (±2 kJ/mol)

| isomer | ΔH relative to the lowest isomer listed (kJ/mol) |
| --- | --- |
| O=C(CC(F)F)NCOC(F)(F)F | 0 |
| O=C(COC(F)(F)F)NCC(F)F | 5 |

C8H14O3S (±0.9 kJ/mol)

| isomer | ΔH relative to the lowest isomer listed (kJ/mol) |
| --- | --- |
| COC(=O)[C@@H]1CC[C@@H]([S@](C)=O)C1 | 0 |
| COC(=O)[C@@H]1CC[C@@H]([S@@](C)=O)C1 | 2 |
| COC(=O)[C@@H]1CC[C@H]([S@](C)=O)C1 | 3 |
| COC(=O)[C@@H]1CC[C@H]([S@@](C)=O)C1 | 3 |

C5H8ClNO2 (±0.8 kJ/mol)

| isomer | ΔH relative to the lowest isomer listed (kJ/mol) |
| --- | --- |
| CC/C=N/OC(=O)CCl | 0 |
| CC/C=N\OC(=O)CCl | 3 |

C12H12FN5OS (±4 kJ/mol)

| isomer | ΔH relative to the lowest isomer listed (kJ/mol) |
| --- | --- |
| C[C@@H](NC(=O)c1nnns1)c1ccc2c(n1)C[C@@H](F)C2 | 0 |
| C[C@@]1(N)CO[C@@H](C#N)[C@@](F)(Sc2cncc(C#N)n2)C1 | 87 |
| CS[C@@](F)(Cc1cnc(NOC#N)cn1)c1cc[nH]c1 | 245 |

C11H13NO3 (±1 kJ/mol)

| isomer | ΔH relative to the lowest isomer listed (kJ/mol) |
| --- | --- |
| Nc1ccc(CC(=O)/C=C(\O)CO)cc1 | 0 |
| Nc1ccc(CC(=O)/C=C(/O)CO)cc1 | 29 |

C6H8N2O (±1.7 kJ/mol)

| isomer | ΔH relative to the lowest isomer listed (kJ/mol) |
| --- | --- |
| Nc1ccc(CO)cn1 | 0 |
| NCc1ccc(O)cn1 | 26 |

C12H24N2O2Si (±1.1 kJ/mol)

| isomer | ΔH relative to the lowest isomer listed (kJ/mol) |
| --- | --- |
| C=C[C@@H](CO)[C@@]1(CO[Si](C)(C)C)[C@@H]2NCN[C@@H]21 | 0 |
| C=C[C@@H](CO)[C@]1(CO[Si](C)(C)C)[C@@H]2NCN[C@@H]21 | 10 |

C15H26S (±1.1 kJ/mol)

| isomer | ΔH relative to the lowest isomer listed (kJ/mol) |
| --- | --- |
| C1CC[C@@H]2CC[C@@H]3CSCC[C@H]3CC[C@H]2C1 | 0 |
| C1CC[C@@H]2CC[C@H]3CSCC[C@@H]3CC[C@H]2C1 | 5 |
| C1CC[C@@H]2CC[C@H]3CSCC[C@H]3CC[C@H]2C1 | 10 |
| C1CC[C@@H]2CC[C@@H]3CSCC[C@@H]3CC[C@H]2C1 | 21 |